Computed conformers (isolated molecules, atoms numbered as in the SMILES, hydrogens last, machine-learned potential, ±0.4 kJ/mol)

**CSCO/C=C\C(F)(F)F**

conformer  shape                                                                    ΔE (kJ/mol)
1          C1-S2-C3-O4 60°; S2-C3-O4-C5 67°; C3-O4-C5-C6 -164°; C5-C6-C7-F8 175°    0.0
2          C1-S2-C3-O4 -61°; S2-C3-O4-C5 -67°; C3-O4-C5-C6 167°; C5-C6-C7-F8 62°    0.0
3          C1-S2-C3-O4 -66°; S2-C3-O4-C5 179°; C3-O4-C5-C6 -166°; C5-C6-C7-F8 173°  11.0

**CSCO/C=C/C(F)F**

conformer  shape                                                                   ΔE (kJ/mol)
1          C1-S2-C3-O4 67°; S2-C3-O4-C5 77°; C3-O4-C5-C6 -2°; C5-C6-C7-F8 121°     0.0
2          C1-S2-C3-O4 63°; S2-C3-O4-C5 66°; C3-O4-C5-C6 174°; C5-C6-C7-F8 121°    1.7
3          C1-S2-C3-O4 -69°; S2-C3-O4-C5 179°; C3-O4-C5-C6 2°; C5-C6-C7-F8 123°    2.3
4          C1-S2-C3-O4 -67°; S2-C3-O4-C5 -76°; C3-O4-C5-C6 2°; C5-C6-C7-F8 -121°   4.5
5          C1-S2-C3-O4 69°; S2-C3-O4-C5 -178°; C3-O4-C5-C6 -3°; C5-C6-C7-F8 -123°  6.5

**CSCO/C=C/C1CC1**

conformer  shape                                                                  ΔE (kJ/mol)
1          C1-S2-C3-O4 60°; S2-C3-O4-C5 66°; C3-O4-C5-C6 -165°; C5-C6-C7-C8 -30°  0.0
2          C1-S2-C3-O4 69°; S2-C3-O4-C5 -179°; C3-O4-C5-C6 -2°; C5-C6-C7-C8 30°   2.1
3          C1-S2-C3-O4 -69°; S2-C3-O4-C5 180°; C3-O4-C5-C6 1°; C5-C6-C7-C8 32°    2.2
4          C1-S2-C3-O4 68°; S2-C3-O4-C5 78°; C3-O4-C5-C6 -4°; C5-C6-C7-C8 43°     7.4